**Enthalpies of isomers (calculated, gas phase, 298.15 K, ±0.015 eV)**

C19H23N3O2

isomer: enthalpy above the lowest of these (eV)
CC(=O)Nc1cccc(C#CC[C@]2(C)OCCCN[C@]2(C)C#N)c1: 0.000
CC(=O)Nc1cccc(C#CC[C@]2(C)OCCCN[C@@]2(C)C#N)c1: 0.011

C8H11NO

CC(C)c1ccnc(O)c1: 0.000
CC(C)c1ccncc1O: 0.448
CCNc1cccc(O)c1: 0.454
C[C@H](O)Cc1ccncc1: 0.483
N[C@H](CO)c1ccccc1: 0.534
CCc1ccncc1CO: 0.646
COc1cccc(CN)c1: 0.931
N#CC1=CCC[C@H]1CCO: 1.164
COC[C@H]1CCC=C1C#N: 1.566
C=C[C@H](CC)O/C=C/C#N: 2.043
CC#C/C=C\N(C)CC=O: 3.170
C#CCC/C(=N\O)C1CC1: 4.491

C14H21NOS

c1csc(OC[C@H]2CC[C@H]3CCCCC[C@@H]32)n1: 0.000
c1csc(OC[C@H]2CC[C@@H]3CCCCC[C@@H]32)n1: 0.027
c1csc(OC[C@H]2CC[C@@H]3CCCCC[C@H]32)n1: 0.067
c1csc(OC[C@H]2CC[C@H]3CCCCC[C@H]32)n1: 0.080